# Conformers, calculated (isolated molecules, atoms numbered as in the SMILES, hydrogens last, machine-learned potential, ±0.1 kcal/mol)

## C1CCC(CO[C@@H]2C[C@H]3CS[C@H]3C2)CC1

conformer	shape	relative energy (kcal/mol)
1	C3-C4-C5-O6 -63°; C4-C5-O6-C7 178°; C5-O6-C7-C8 -77°; C5 on C4 equatorial	0.00
2	C3-C4-C5-O6 63°; C4-C5-O6-C7 -179°; C5-O6-C7-C8 -170°; C5 on C4 equatorial	0.16
3	C3-C4-C5-O6 -179°; C4-C5-O6-C7 -77°; C5-O6-C7-C8 -79°; C5 on C4 equatorial	1.02
4	C3-C4-C5-O6 -56°; C4-C5-O6-C7 -99°; C5-O6-C7-C8 -173°; C5 on C4 equatorial	1.27
5	C3-C4-C5-O6 -173°; C4-C5-O6-C7 -164°; C5-O6-C7-C8 73°; C5 on C4 equatorial	2.54

## C1CCC(CO[C@@H]2CCC[C@@H]3CCC[C@@H]32)C1

conformer	shape	relative energy (kcal/mol)
1	C3-C4-C5-O6 -176°; C4-C5-O6-C7 172°; C5-O6-C7-C8 -171°; O6 on C7 equatorial; C12 on C11 equatorial; C14 on C15 axial	0.00
2	C3-C4-C5-O6 63°; C4-C5-O6-C7 -176°; C5-O6-C7-C8 -73°; O6 on C7 equatorial; C12 on C11 equatorial; C14 on C15 axial	0.16
3	C3-C4-C5-O6 -180°; C4-C5-O6-C7 -177°; C5-O6-C7-C8 -76°; O6 on C7 axial; C12 on C11 axial; C14 on C15 equatorial	0.66
4	C3-C4-C5-O6 178°; C4-C5-O6-C7 179°; C5-O6-C7-C8 -78°; O6 on C7 equatorial; C12 on C11 equatorial; C14 on C15 axial	0.69
5	C3-C4-C5-O6 -65°; C4-C5-O6-C7 164°; C5-O6-C7-C8 -92°; O6 on C7 axial; C12 on C11 axial; C14 on C15 equatorial	1.23

## C1CCC(CO[C@@H]2CCC[C@H]3CCC[C@H]32)C1

conformer	shape	relative energy (kcal/mol)
1	C3-C4-C5-O6 58°; C4-C5-O6-C7 -165°; C5-O6-C7-C8 -70°; O6 on C7 equatorial; C12 on C11 axial; C14 on C15 equatorial	0.00
2	C3-C4-C5-O6 179°; C4-C5-O6-C7 -177°; C5-O6-C7-C8 -80°; O6 on C7 equatorial; C12 on C11 axial; C14 on C15 equatorial	0.48
3	C3-C4-C5-O6 -64°; C4-C5-O6-C7 -176°; C5-O6-C7-C8 -76°; O6 on C7 equatorial; C12 on C11 axial; C14 on C15 equatorial	0.53
4	C3-C4-C5-O6 -179°; C4-C5-O6-C7 -173°; C5-O6-C7-C8 -155°; O6 on C7 axial; C12 on C11 equatorial; C14 on C15 axial	0.78
5	C3-C4-C5-O6 177°; C4-C5-O6-C7 76°; C5-O6-C7-C8 -108°; O6 on C7 equatorial; C12 on C11 axial; C14 on C15 equatorial	1.79

## C1CCC(CO[C@@H]2CCCC[C@@H]3CCCC[C@@H]32)C1

conformer	shape	relative energy (kcal/mol)
1	C3-C4-C5-O6 -55°; C4-C5-O6-C7 -171°; C5-O6-C7-C8 -71°; C11 on C12 axial; C7 on C17 equatorial	0.00
2	C3-C4-C5-O6 57°; C4-C5-O6-C7 -172°; C5-O6-C7-C8 -71°; C11 on C12 axial; C7 on C17 equatorial	0.07
3	C3-C4-C5-O6 -180°; C4-C5-O6-C7 -174°; C5-O6-C7-C8 -70°; C11 on C12 axial; C7 on C17 equatorial	0.77
4	C3-C4-C5-O6 175°; C4-C5-O6-C7 -175°; C5-O6-C7-C8 -74°; C11 on C12 axial; C7 on C17 equatorial	0.99
5	C3-C4-C5-O6 58°; C4-C5-O6-C7 -179°; C5-O6-C7-C8 -73°	2.93

## C1CC[C@@H](CO[C@@H]2CCCOC2)OC1

conformer	shape	relative energy (kcal/mol)
1	C3-C4-C5-O6 -64°; C4-C5-O6-C7 179°; C5-O6-C7-C8 -82°	0.00
2	C3-C4-C5-O6 -67°; C4-C5-O6-C7 -86°; C5-O6-C7-C8 -87°	0.32
3	C3-C4-C5-O6 -63°; C4-C5-O6-C7 165°; C5-O6-C7-C8 180°	0.36
4	C3-C4-C5-O6 -68°; C4-C5-O6-C7 180°; C5-O6-C7-C8 -77°	0.63
5	C3-C4-C5-O6 -67°; C4-C5-O6-C7 -79°; C5-O6-C7-C8 -120°	0.85

## C1CC[C@@H](CO[C@H]2CCCOC2)OC1

conformer	shape	relative energy (kcal/mol)
1	C3-C4-C5-O6 -64°; C4-C5-O6-C7 174°; C5-O6-C7-C8 74°; C5 on C4 axial; O6 on C7 axial	0.00
2	C3-C4-C5-O6 -61°; C4-C5-O6-C7 -87°; C5-O6-C7-C8 160°; C5 on C4 axial; O6 on C7 axial	0.74
3	C3-C4-C5-O6 -150°; C4-C5-O6-C7 -64°; C5-O6-C7-C8 -178°; C5 on C4 axial; O6 on C7 axial	0.78
4	C3-C4-C5-O6 -171°; C4-C5-O6-C7 -167°; C5-O6-C7-C8 81°; C5 on C4 axial; O6 on C7 axial	1.03
5	C3-C4-C5-O6 -67°; C4-C5-O6-C7 177°; C5-O6-C7-C8 77°	1.57